# Tautomeric equilibria (calculated, gas phase, 298.15 K, ±4 kJ/mol)

tautomer A: tautomer B; ΔH (A to B) (kJ/mol); ΔG (A to B) (kJ/mol); B at equilibrium (%)
CC1CCC(C(C)C)C(C)(C(=O)NC#N)CC1: CC1CCC(C(C)C)C(C)(C(O)=NC#N)CC1; 16; 16; <1
CC1CCC(C=O)C1S(N)(=O)=O: CC1CCC(=CO)C1S(N)(=O)=O; 13; 16; <1
CC1CCC(N(C)C(=O)C(Nc2snnc2Br)c2nnco2)S1: CC1CCC(N(C)C(O)C(=Nc2snnc2Br)c2nnco2)S1; 100; 105; <1
CC1CCC(N(C)C(=O)C(Nc2snnc2Br)c2nnco2)S1: CC1CCC(N(C)C(O)=C(N=c2s[nH]nc2Br)c2nnco2)S1; 101; 107; <1
CC1CCC(N(C)C(=O)C(Nc2snnc2Br)c2nnco2)S1: CC1CCC(N(C)C(=O)C(=NC2=C(Br)NNS2)c2nnco2)S1; 145; 145; <1
CC1CCC(N(C)C(=O)C(Nc2snnc2Br)c2nnco2)S1: CC1CCC(N(C)C(=O)C(Nc2snnc2Br)=C2NN=CO2)S1; 65; 65; <1